Reaction energies, computed (gas phase, 298.15 K, ±3 kJ/mol)

| reaction | ΔH (kJ/mol) | Gibbs energy of reaction (kJ/mol) |
| --- | --- | --- |
| CCCC(=O)OCCl + chlorine (ClCl) → CC(Cl)CC(=O)OCCl + hydrogen chloride (Cl) | -127.4 | -124.0 |
| CCCC(=O)OCCl + methane (C) → ethane (CC) + CCC(=O)OCCl | 14.7 | 9.4 |
| CCCC(=O)OCN + methane (C) → butane (CCCC) + NCOC=O | 41.1 | 33.7 |
| CCCC(=O)OCN + chlorine (ClCl) → CC(Cl)CC(=O)OCN + hydrogen chloride (Cl) | -129.2 | -126.3 |
| CCCC(=O)OCO → CCCC(=O)OC=O + hydrogen ([H][H]) | 61.3 | 21.3 |
| CCCC(=O)OCO + chlorine (ClCl) → CCC(Cl)C(=O)OCO + hydrogen chloride (Cl) | -108.5 | -105.9 |
| CCCC(=O)OCS + water (O) → CCCC(=O)O + OCS | 13.5 | 6.1 |
| CCCC(=O)OCS + chlorine (ClCl) → O=C(CCCCl)OCS + hydrogen chloride (Cl) | -122.7 | -119.1 |
| CCCC(=O)OCSC + methane (C) → butane (CCCC) + CSCOC=O | 45.6 | 36.5 |
| CCCC(=O)OCSC + chlorine (ClCl) → CCC(Cl)C(=O)OCSC + hydrogen chloride (Cl) | -110.0 | -108.3 |
| CCCOC(=O)CBr + chlorine (ClCl) → O=C(CBr)OCCCCl + hydrogen chloride (Cl) | -119.2 | -115.9 |
| CCCOC(=O)CBr + water (O) → 1-propanol (CCCO) + O=C(O)CBr | 25.4 | 17.8 |
| CCCOC(=O)CC + chlorine (ClCl) → CCC(=O)OCC(C)Cl + hydrogen chloride (Cl) | -128.0 | -124.4 |
| CCCOC(=O)CC + methane (C) → ethane (CC) + CCOC(=O)CC | 10.8 | 7.3 |
| CCCOC(=O)CC=O + hydrogen cyanide (C#N) → CCCOC(=O)CC(O)C#N | -69.5 | -20.3 |
| CCCOC(=O)CC=O + chlorine (ClCl) → O=CCC(=O)OCCCCl + hydrogen chloride (Cl) | -124.3 | -120.6 |
| CCCOC(=O)CCN + chlorine (ClCl) → CCCOC(=O)CC(N)Cl + hydrogen chloride (Cl) | -142.4 | -139.4 |
| CCCOC(=O)CCN + methane (C) → CCCOC(C)=O + ethylamine (CCN) | 16.5 | 3.8 |
| CCCOC(=O)CF + chlorine (ClCl) → CCC(Cl)OC(=O)CF + hydrogen chloride (Cl) | -126.4 | -123.0 |
| CCCOC(=O)CF + water (O) → 1-propanol (CCCO) + O=C(O)CF | 21.5 | 16.5 |
| CCCOC(=O)CO + methane (C) → CCCOC=O + ethanol (CCO) | 40.1 | 31.5 |
| CCCOC(=O)CO + chlorine (ClCl) → CCC(Cl)OC(=O)CO + hydrogen chloride (Cl) | -126.9 | -124.4 |
| CCCOC(=O)CS + water (O) → 1-propanol (CCCO) + O=C(O)CS | 22.1 | 14.5 |
| CCCOC(=O)CS + chlorine (ClCl) → O=C(CS)OCCCCl + hydrogen chloride (Cl) | -119.3 | -116.2 |